## Conformers of Brc1cc2ccc(C3CC3)cc2o1 (calculated, isolated molecules, atoms numbered as in the SMILES, hydrogens last, ±0.4 kJ/mol)

conformer,shape,ΔE (kJ/mol)
1,C6-C7-C8-C9 144°,0.00
2,C6-C7-C8-C9 35°,0.02
3,C6-C7-C8-C9 127°,3.31